# Tautomers (calculated, isolated molecules, 298.15 K, machine-learned potential, ±0.03 eV)

tautomer A                tautomer B                ΔH (A to B) (eV)  ΔG (A to B) (eV)
C=C(C)CC(C)OC(O)=CC1CCC1  C=C(C)CC(C)OC(=O)CC1CCC1  -1.180            -1.172